Enthalpies of isomers, computed (isolated molecules, 298.15 K)

C10H19NOS (±1 kJ/mol)

isomer: ΔH relative to the lowest isomer listed (kJ/mol)
C=C[C@@H](N/C=C\C(C)(C)C)[S@@](C)=O: 14
C=C[C@@H](N/C=C\C(C)(C)C)[S@](C)=O: 14
C=C[C@@H](N/C=C/C(C)(C)C)[S@@](C)=O: 5
C=C[C@@H](N/C=C/C(C)(C)C)[S@](C)=O: 0

C9H10O (±1.9 kJ/mol)

C#C[C@@H]1CCC[C@@H](C#C)O1: 355
O=C1C=CC=C[C@@H]1C1CC1: 145
C[C@@H](C=O)c1ccccc1: 0

C7H10BrNO (±0.8 kJ/mol)

CC(=O)N/C=C/[C@@H]1C[C@@H]1Br: 10
CC(=O)N/C=C\[C@@H]1C[C@@H]1Br: 8
CC(=O)N/C=C/[C@@H]1C[C@H]1Br: 7
CC(=O)N/C=C\[C@@H]1C[C@H]1Br: 0

C8H11BrO (±0.8 kJ/mol)

CC(=O)C[C@@H]1C[C@@H]1/C=C\Br: 5
CC(=O)C[C@@H]1C[C@@H]1/C=C/Br: 5
CC(=O)C[C@@H]1C[C@H]1/C=C/Br: 4
CC(=O)C[C@@H]1C[C@H]1/C=C\Br: 0

C13H11NO (±1 kJ/mol)

C=C/C=C(/Cc1ccccc1)C(=O)C#N: 16
C=C/C=C(\Cc1ccccc1)C(=O)C#N: 0

C10H16N8O (±1.2 kJ/mol)

C[C@@H]1NCN(C(N)=O)C[C@@H]1[C@@H](C)c1nnn(C#N)n1: 7
C[C@@H]1NCN(C(N)=O)C[C@H]1[C@@H](C)c1nnn(C#N)n1: 4
C[C@@H]1NCN(C(N)=O)C[C@@H]1[C@H](C)c1nnn(C#N)n1: 1
C[C@@H]1NCN(C(N)=O)C[C@H]1[C@H](C)c1nnn(C#N)n1: 0